Calculated enthalpies of homolysis (isolated molecules, 298.15 K, some bonds left out, ±2 kJ/mol)

COC(=O)CCC(Br)CN:

bond  radicals formed              enthalpy of homolysis (kJ/mol)
C-Br  COC(=O)CC[CH]CN + [Br]       307
C-C   COC(=O)CC[CH]Br + [CH2]N     350
C-C   [CH2]C(=O)OC + [CH2]C(Br)CN  357
C-N   [CH2]C(Br)CCC(=O)OC + [NH2]  359
C-O   [CH3] + NCC(Br)CCC([O])=O    371
C-C   [CH2]CC(=O)OC + NC[CH]Br     381
C-H   COC(=O)[CH]CC(Br)CN + [H]    393
C-C   CO[C]=O + [CH2]CC(Br)CN      400
C-H   COC(=O)C[CH]C(Br)CN + [H]    409
C-H   COC(=O)CC[C](Br)CN + [H]     410
C-H   [CH2]OC(=O)CCC(Br)CN + [H]   417
C-O   C[O] + NCC(Br)CC[C]=O        423
N-H   COC(=O)CCC(Br)C[NH] + [H]    431

COC(=O)CCC(C#N)CC(N)=O:

bond  radicals formed                    enthalpy of homolysis (kJ/mol)
C-C   COC(=O)CC[CH]C#N + [CH2]C(N)=O     331
C-C   [CH2]CC(=O)OC + N#C[CH]CC(N)=O     348
C-C   [CH2]C(=O)OC + [CH2]C(C#N)CC(N)=O  369
C-C   [CH2]C(C#N)CCC(=O)OC + N[C]=O      370
C-O   [CH3] + N#CC(CCC([O])=O)CC(N)=O    372
C-H   COC(=O)CC[C](C#N)CC(N)=O + [H]     376
C-H   COC(=O)[CH]CC(C#N)CC(N)=O + [H]    397
C-C   CO[C]=O + [CH2]CC(C#N)CC(N)=O      397
C-H   COC(=O)CCC(C#N)[CH]C(N)=O + [H]    404
C-H   [CH2]OC(=O)CCC(C#N)CC(N)=O + [H]   417
C-H   COC(=O)C[CH]C(C#N)CC(N)=O + [H]    420
C-N   COC(=O)CCC(C#N)C[C]=O + [NH2]      421
C-O   C[O] + N#CC(CC[C]=O)CC(N)=O        423
N-H   COC(=O)CCC(C#N)CC([NH])=O + [H]    472
C-C   COC(=O)CC[CH]CC(N)=O + [C]#N       488

COC(=O)CCC(CC(C)(C)C)SC:

bond  radicals formed                     enthalpy of homolysis (kJ/mol)
C-S   COC(=O)CC[CH]CC(C)(C)C + C[S]       296
C-S   COC(=O)CCC([S])CC(C)(C)C + [CH3]    309
C-C   [CH2]CC(=O)OC + CS[CH]CC(C)(C)C     338
C-C   COC(=O)CC[CH]SC + [CH2]C(C)(C)C     338
C-C   [CH2]C(CCC(=O)OC)SC + C[C](C)C      353
C-C   COC(=O)CCC(C[C](C)C)SC + [CH3]      359
C-C   [CH2]C(=O)OC + [CH2]C(CC(C)(C)C)SC  360
C-O   [CH3] + CSC(CCC([O])=O)CC(C)(C)C    368
C-H   COC(=O)CC[C](CC(C)(C)C)SC + [H]     382
C-H   [CH2]SC(CCC(=O)OC)CC(C)(C)C + [H]   389
C-H   COC(=O)[CH]CC(CC(C)(C)C)SC + [H]    393
C-C   CO[C]=O + [CH2]CC(CC(C)(C)C)SC      399
C-H   COC(=O)CCC([CH]C(C)(C)C)SC + [H]    405
C-H   COC(=O)C[CH]C(CC(C)(C)C)SC + [H]    410
C-H   [CH2]OC(=O)CCC(CC(C)(C)C)SC + [H]   416
C-O   C[O] + CSC(CC[C]=O)CC(C)(C)C        423
C-H   [CH2]C(C)(C)CC(CCC(=O)OC)SC + [H]   428

COC(=O)CCC(CC(C)C)C(C)=O:

bond  radicals formed                      enthalpy of homolysis (kJ/mol)
C-C   COC(=O)CC[CH]C(C)=O + [CH2]C(C)C     335
C-C   [CH2]CC(=O)OC + CC(=O)[CH]CC(C)C     336
C-C   COC(=O)CC[CH]CC(C)C + C[C]=O         344
C-C   COC(=O)CCC([C]=O)CC(C)C + [CH3]      352
C-C   [CH2]C(=O)OC + [CH2]C(CC(C)C)C(C)=O  361
C-C   [CH2]C(CCC(=O)OC)C(C)=O + C[CH]C     364
C-C   C[CH]CC(CCC(=O)OC)C(C)=O + [CH3]     365
C-O   [CH3] + CC(=O)C(CCC([O])=O)CC(C)C    365
C-H   COC(=O)CC[C](CC(C)C)C(C)=O + [H]     370
C-C   CO[C]=O + [CH2]CC(CC(C)C)C(C)=O      395
C-H   COC(=O)[CH]CC(CC(C)C)C(C)=O + [H]    398
C-H   [CH2]C(=O)C(CCC(=O)OC)CC(C)C + [H]   401
C-H   COC(=O)CCC(C[C](C)C)C(C)=O + [H]     403
C-H   COC(=O)C[CH]C(CC(C)C)C(C)=O + [H]    414
C-H   COC(=O)CCC([CH]C(C)C)C(C)=O + [H]    415
C-H   [CH2]OC(=O)CCC(CC(C)C)C(C)=O + [H]   416
C-O   C[O] + CC(=O)C(CC[C]=O)CC(C)C        420
C-H   [CH2]C(C)CC(CCC(=O)OC)C(C)=O + [H]   426

COC(=O)CCC(CS(C)(=O)=O)N(C)C:

bond  radicals formed                          enthalpy of homolysis (kJ/mol)
C-S   COC(=O)CCC(C[S](=O)=O)N(C)C + [CH3]      297
C-S   [CH2]C(CCC(=O)OC)N(C)C + C[S](=O)=O      298
C-N   COC(=O)CC[CH]CS(C)(=O)=O + C[N]C         313
C-N   C[N]C(CCC(=O)OC)CS(C)(=O)=O + [CH3]      317
C-C   [CH2]CC(=O)OC + CN(C)[CH]CS(C)(=O)=O     327
C-C   COC(=O)CC[CH]N(C)C + [CH2]S(C)(=O)=O     349
C-O   [CH3] + CN(C)C(CCC([O])=O)CS(C)(=O)=O    359
C-C   [CH2]C(=O)OC + [CH2]C(CS(C)(=O)=O)N(C)C  359
C-H   COC(=O)CC[C](CS(C)(=O)=O)N(C)C + [H]     371
C-H   [CH2]N(C)C(CCC(=O)OC)CS(C)(=O)=O + [H]   385
C-C   CO[C]=O + [CH2]CC(CS(C)(=O)=O)N(C)C      388
C-H   COC(=O)[CH]CC(CS(C)(=O)=O)N(C)C + [H]    390
C-H   COC(=O)CCC([CH]S(C)(=O)=O)N(C)C + [H]    415
C-H   COC(=O)C[CH]C(CS(C)(=O)=O)N(C)C + [H]    417
C-O   C[O] + CN(C)C(CC[C]=O)CS(C)(=O)=O        418
C-H   [CH2]OC(=O)CCC(CS(C)(=O)=O)N(C)C + [H]   419
C-H   [CH2]S(=O)(=O)CC(CCC(=O)OC)N(C)C + [H]   431

COC(=O)CCC(F)CBr:

bond  radicals formed              enthalpy of homolysis (kJ/mol)
C-Br  [CH2]C(F)CCC(=O)OC + [Br]    296
C-C   [CH2]C(=O)OC + [CH2]C(F)CBr  369
C-O   [CH3] + [O]C(=O)CCC(F)CBr    371
C-C   [CH2]CC(=O)OC + F[CH]CBr     375
C-C   COC(=O)CC[CH]F + [CH2]Br     381
C-C   CO[C]=O + [CH2]CC(F)CBr      395
C-H   COC(=O)CC[C](F)CBr + [H]     395
C-H   COC(=O)[CH]CC(F)CBr + [H]    398
C-H   COC(=O)CCC(F)[CH]Br + [H]    416
C-H   [CH2]OC(=O)CCC(F)CBr + [H]   418
C-O   C[O] + O=[C]CCC(F)CBr        423
C-H   COC(=O)C[CH]C(F)CBr + [H]    424
C-F   COC(=O)CC[CH]CBr + [F]       463

COC(CCC(F)(F)F)COC(C)=O:

bond  radicals formed                     enthalpy of homolysis (kJ/mol)
C-O   [CH3] + CC(=O)OCC([O])CCC(F)(F)F    356
C-C   CO[CH]CCC(F)(F)F + [CH2]OC(C)=O     358
C-C   CO[CH]COC(C)=O + [CH2]CC(F)(F)F     361
C-O   C[O] + CC(=O)OC[CH]CCC(F)(F)F       366
C-O   [CH2]C(CCC(F)(F)F)OC + CC([O])=O    373
C-C   [CH2]C(COC(C)=O)OC + [CH2]C(F)(F)F  395
C-H   CO[C](CCC(F)(F)F)COC(C)=O + [H]     397
C-C   COC(CCC(F)(F)F)CO[C]=O + [CH3]      398
C-H   [CH2]OC(CCC(F)(F)F)COC(C)=O + [H]   407
C-H   [CH2]C(=O)OCC(CCC(F)(F)F)OC + [H]   413
C-H   COC([CH]OC(C)=O)CCC(F)(F)F + [H]    414
C-O   COC(C[O])CCC(F)(F)F + C[C]=O        417
C-H   COC([CH]CC(F)(F)F)COC(C)=O + [H]    424
C-H   COC(C[CH]C(F)(F)F)COC(C)=O + [H]    427
C-C   [CH2]CC(COC(C)=O)OC + F[C](F)F      427
C-F   COC(CC[C](F)F)COC(C)=O + [F]        536

COC(CCC(N)=O)CC1CC1:

bond  radicals formed                 enthalpy of homolysis (kJ/mol)
C-O   [CH3] + NC(=O)CCC([O])CC1CC1    344
C-C   CO[CH]CCC(N)=O + [CH2]C1CC1     347
C-C   CO[CH]CC1CC1 + [CH2]CC(N)=O     363
C-C   [CH2]C(CC1CC1)OC + [CH2]C(N)=O  365
C-O   C[O] + NC(=O)CC[CH]CC1CC1       365
C-C   [CH2]CC(CC1CC1)OC + N[C]=O      370
C-H   COC(C[CH]C(N)=O)CC1CC1 + [H]    395
C-H   [CH2]OC(CCC(N)=O)CC1CC1 + [H]   395
C-H   CO[C](CCC(N)=O)CC1CC1 + [H]     400
C-H   COC([CH]C1CC1)CCC(N)=O + [H]    402
C-H   COC([CH]CC(N)=O)CC1CC1 + [H]    410
C-C   [CH2]C(CCC(N)=O)OC + [CH]1CC1   411
C-N   COC(CC[C]=O)CC1CC1 + [NH2]      413
C-H   COC(CCC(N)=O)C[C]1CC1 + [H]     443
C-H   COC(CCC(N)=O)CC1[CH]C1 + [H]    455
N-H   COC(CCC([NH])=O)CC1CC1 + [H]    469